Computed positions (Å) and forces (eV/Å, ±0.009), one bond to hydrogen stretched or pressed. Atoms in the order of the SMILES, hydrogens last

| molecule | bond | relaxed length (Å) | length (Å) | force on H, away from its neighbour (eV/Å) | energy above the relaxed shape (eV) |
| --- | --- | --- | --- | --- | --- |
| C[Si](C)(C)[C@H]1NC(=O)[C@H]1[SiH3] | Si10–H23 | 1.473 | 1.297 | 4.917 | 0.379 |
| CSC/C(O)=C/c1ccc(C)cc1 | C12–H26 | 1.083 | 1.300 | -4.124 | 0.548 |
| NC/C=C\CC(=O)O | N1–H10 | 1.014 | 1.217 | -4.697 | 0.592 |

## C[Si](C)(C)[C@H]1NC(=O)[C@H]1[SiH3]

Positions:
C1 -1.210 -1.543 0.479
Si2 -0.948 0.303 0.499
C3 -2.034 1.155 -0.756
C4 -1.309 0.956 2.214
C5 0.851 0.781 0.159
N6 1.847 0.183 1.074
C7 2.696 -0.247 0.094
O8 3.767 -0.795 0.121
C9 1.737 0.223 -1.012
Si10 1.185 -1.146 -2.173
H11 -2.169 -1.774 0.945
H12 -0.432 -2.060 1.043
H13 -1.225 -1.955 -0.528
H14 -1.873 2.234 -0.752
H15 -3.088 0.978 -0.536
H16 -1.838 0.789 -1.765
H17 -2.350 0.773 2.486
H18 -0.685 0.468 2.964
H19 -1.134 2.031 2.277
H20 0.915 1.875 0.167
H21 1.984 0.261 2.069
H22 2.188 1.021 -1.603
H23 2.076 -1.278 -3.106
H24 1.038 -2.418 -1.444
H25 -0.112 -0.796 -2.792

Forces:
C1 0.003 -0.001 0.014
Si2 0.015 0.002 -0.006
C3 0.013 0.002 -0.025
C4 -0.013 -0.008 -0.009
C5 0.030 0.008 -0.023
N6 0.010 -0.001 0.051
C7 -0.054 0.052 -0.013
O8 0.045 -0.029 -0.001
C9 -0.061 -0.010 0.060
Si10 -3.275 0.467 3.418
H11 -0.003 -0.004 0.005
H12 -0.004 0.002 -0.005
H13 -0.001 0.002 -0.007
H14 0.002 0.004 0.006
H15 -0.013 -0.006 -0.002
H16 -0.004 0.004 0.021
H17 0.002 0.001 0.003
H18 0.002 0.000 0.004
H19 0.003 0.003 0.002
H20 0.000 0.011 0.013
H21 -0.007 -0.007 -0.028
H22 0.004 0.008 -0.007
H23 3.380 -0.500 -3.536
H24 -0.035 -0.002 0.041
H25 -0.038 0.006 0.024

## CSC/C(O)=C/c1ccc(C)cc1

Positions:
C1 3.321 -0.093 2.638
S2 2.293 0.628 3.930
C3 0.692 -0.071 3.445
C4 0.287 0.349 2.066
O5 0.402 1.680 1.810
C6 -0.176 -0.525 1.160
C7 -0.624 -0.294 -0.212
C8 -0.991 -1.407 -0.979
C9 -1.416 -1.273 -2.292
C10 -1.495 -0.017 -2.894
C11 -1.981 0.128 -4.308
C12 -1.131 1.092 -2.134
C13 -0.704 0.967 -0.817
H14 3.325 -1.178 2.718
H15 4.330 0.281 2.790
H16 2.968 0.203 1.653
H17 0.714 -1.156 3.521
H18 -0.009 0.318 4.187
H19 1.004 2.044 2.475
H20 -0.228 -1.552 1.500
H21 -0.939 -2.393 -0.534
H22 -1.690 -2.154 -2.858
H23 -3.068 0.062 -4.357
H24 -1.688 1.090 -4.727
H25 -1.575 -0.657 -4.944
H26 -1.193 2.276 -2.667
H27 -0.432 1.847 -0.258

Forces:
C1 0.022 -0.009 0.007
S2 -0.001 -0.005 -0.013
C3 -0.002 0.002 0.017
C4 0.012 0.028 0.024
O5 -0.006 -0.004 -0.028
C6 -0.004 -0.020 -0.005
C7 -0.024 -0.024 -0.058
C8 -0.008 -0.023 -0.008
C9 0.028 0.052 0.092
C10 -0.039 0.210 -0.212
C11 0.029 0.019 -0.031
C12 -0.171 3.315 -1.442
C13 0.004 0.252 -0.068
H14 -0.005 0.011 0.001
H15 -0.013 0.001 0.001
H16 -0.003 0.001 -0.002
H17 0.000 -0.005 0.010
H18 0.002 -0.005 -0.014
H19 0.006 0.003 0.013
H20 0.000 0.002 -0.010
H21 0.002 0.001 -0.001
H22 -0.001 0.007 -0.013
H23 -0.013 -0.002 0.008
H24 -0.007 -0.034 0.038
H25 -0.006 -0.010 -0.002
H26 0.199 -3.761 1.681
H27 -0.001 -0.005 0.014

## NC/C=C\CC(=O)O

Positions:
N1 -0.235 0.699 -1.672
C2 0.780 -0.352 -1.462
C3 1.481 -0.143 -0.149
C4 0.903 -0.328 1.040
C5 -0.511 -0.787 1.252
C6 -1.418 0.377 1.636
O7 -1.858 0.522 2.745
O8 -1.691 1.239 0.654
H9 -0.735 0.537 -2.537
H10 0.318 1.777 -1.789
H11 1.512 -0.386 -2.271
H12 0.256 -1.308 -1.463
H13 2.503 0.209 -0.181
H14 1.471 -0.114 1.936
H15 -0.558 -1.501 2.069
H16 -0.906 -1.253 0.350
H17 -1.221 0.990 -0.179

Forces:
N1 1.892 3.840 -0.066
C2 0.169 0.179 -0.064
C3 -0.030 -0.007 -0.018
C4 -0.020 -0.017 -0.001
C5 0.022 0.024 0.009
C6 -0.018 0.022 -0.008
O7 0.006 -0.007 -0.004
O8 0.000 -0.020 0.002
H9 0.105 0.177 -0.158
H10 -2.098 -4.194 0.302
H11 -0.009 -0.028 0.019
H12 -0.063 0.009 -0.005
H13 0.024 0.006 -0.008
H14 0.004 0.003 0.006
H15 0.000 -0.014 0.008
H16 -0.006 -0.008 -0.010
H17 0.024 0.032 -0.007